# Computed interaction energies (gas phase, molecules kept rigid in the shapes that they have in contact, zero with the same shapes far apart, from a machine-learned potential, ±0.1 kcal/mol)

## CC(C)(C)CF and 2-pyridone (O=c1cccc[nH]1), F···H

distance (Å): interaction energy (kcal/mol)
1.55: -2.1
1.75: -5.8
1.95: -6.5
2.15: -6.2
2.35: -5.4
2.65: -4.1
2.95: -3.1
3.45: -1.9
3.95: -1.3
4.95: -0.6
5.95: -0.4
7.95: -0.1

## C=CC[C@@H](F)Cl and acetone (CC(C)=O), C···O

2.87: -2.2
3.07: -4.4
3.27: -4.8
3.47: -4.6
3.67: -4.0
3.97: -3.1
4.27: -2.3
4.77: -1.4
5.27: -0.9
6.27: -0.4
7.27: -0.2
9.27: -0.1

## chloride ([Cl-]) and dimethyl disulfide (CSSC), Cl···H

2.07: -11.6
2.27: -13.8
2.47: -14.4
2.67: -14.1
2.87: -13.3
3.17: -11.8
3.47: -10.2
3.97: -7.9
4.47: -6.2
5.47: -4.0
6.47: -2.7
8.47: -1.5

## O/N=C(/O)C[SiH3] and methylamine (CN), H···N

1.34: -3.6
1.54: -11.2
1.74: -12.8
1.94: -12.0
2.14: -10.2
2.44: -7.5
2.74: -5.3
3.24: -2.9
3.74: -1.6
4.74: -0.5
5.74: -0.2
7.74: -0.1

## C=CC#CC and acetylene (C#C), C···C

3.05: -1.1
3.25: -2.4
3.45: -2.7
3.65: -2.5
3.85: -2.2
4.15: -1.7
4.45: -1.3
4.95: -0.8
5.45: -0.5
6.45: -0.2
7.45: -0.1
9.45: 0.0

## CC(=O)NCCl and acetaldehyde (CC=O), O···C

2.46: -3.4
2.66: -5.6
2.86: -6.1
3.06: -5.8
3.26: -5.2
3.56: -4.2
3.86: -3.3
4.36: -2.2
4.86: -1.5
5.86: -0.8
6.86: -0.5
8.86: -0.2